Vibrations, calculated (isolated molecules, harmonic)

**C=C/C=C/C=C\CF, C7H9F**

Harmonic vibrations (cm^-1): 39, 76, 106, 161, 215, 238, 324, 411, 450, 513, 633, 660, 764, 882, 923, 957, 962, 987, 1004, 1027, 1034, 1060, 1148, 1204, 1250, 1275, 1293, 1319, 1335, 1393, 1436, 1470, 1515, 1627, 1679, 1693, 3056, 3122, 3144, 3149, 3152, 3158, 3169, 3182, 3246
Zero-point energy: 87.8 kcal/mol
Entropy at 298.15 K (vibrations below 60 cm^-1 counted as 60): 389.8 J/(mol K)
Rotational constants (GHz): 7.656, 0.636, 0.599

**C=C/C=C\C=C/CF, C7H9F**

Harmonic vibrations (cm^-1): 36, 55, 121, 132, 223, 266, 346, 368, 480, 545, 656, 711, 772, 828, 917, 929, 969, 986, 1006, 1013, 1023, 1052, 1115, 1196, 1257, 1270, 1293, 1328, 1375, 1410, 1441, 1493, 1514, 1613, 1674, 1692, 3057, 3124, 3148, 3156, 3168, 3180, 3185, 3195, 3246
Zero-point energy: 88.0 kcal/mol
Entropy at 298.15 K (vibrations below 60 cm^-1 counted as 60): 389.4 J/(mol K)
Rotational constants (GHz): 9.638, 0.648, 0.622

**N#CC#C[C@H]1CCCS[C@H]2CCC[C@@H]12, C12H15NS**

Harmonic vibrations (cm^-1): 32, 50, 62, 129, 162, 186, 208, 227, 264, 274, 310, 338, 363, 379, 451, 501, 505, 516, 560, 592, 630, 682, 697, 747, 832, 846, 870, 895, 923, 927, 937, 977, 986, 1018, 1048, 1051, 1073, 1107, 1126, 1164, 1179, 1200, 1215, 1236, 1250, 1265, 1284, 1294, 1307, 1327, 1334, 1341, 1351, 1356, 1366, 1384, 1395, 1412, 1462, 1485, 1490, 1491, 1498, 1513, 2196, 2341, 3005, 3014, 3026, 3030, 3033, 3037, 3040, 3045, 3050, 3077, 3084, 3099, 3099, 3109, 3117
Zero-point energy: 153.6 kcal/mol
Entropy at 298.15 K (vibrations below 60 cm^-1 counted as 60): 477.8 J/(mol K)
Rotational constants (GHz): 0.726, 0.498, 0.405

**N#CC#C[C@H]1CCCS[C@@H]2CCC[C@@H]12, C12H15NS**

Harmonic vibrations (cm^-1): 38, 50, 87, 112, 144, 176, 190, 202, 230, 294, 301, 343, 372, 396, 418, 469, 483, 506, 532, 600, 641, 681, 749, 776, 783, 829, 864, 913, 920, 923, 938, 977, 1001, 1024, 1050, 1073, 1097, 1115, 1144, 1162, 1172, 1192, 1211, 1238, 1260, 1268, 1279, 1293, 1308, 1322, 1329, 1335, 1340, 1348, 1363, 1379, 1395, 1406, 1466, 1484, 1494, 1497, 1503, 1521, 2197, 2343, 3017, 3024, 3029, 3034, 3038, 3041, 3046, 3055, 3072, 3073, 3089, 3102, 3104, 3116, 3127
Zero-point energy: 153.7 kcal/mol
Entropy at 298.15 K (vibrations below 60 cm^-1 counted as 60): 481.7 J/(mol K)
Rotational constants (GHz): 0.986, 0.365, 0.283

**CC(=O)COC(=O)OCCN, C6H11NO4**

Harmonic vibrations (cm^-1): 43, 48, 81, 100, 119, 160, 189, 255, 270, 295, 320, 381, 389, 456, 508, 537, 620, 702, 784, 804, 827, 863, 897, 949, 963, 1016, 1040, 1066, 1104, 1123, 1171, 1241, 1260, 1301, 1308, 1322, 1349, 1383, 1407, 1425, 1448, 1466, 1470, 1496, 1499, 1511, 1658, 1782, 1800, 2988, 3039, 3079, 3089, 3090, 3110, 3146, 3156, 3163, 3504, 3596
Zero-point energy: 113.2 kcal/mol
Entropy at 298.15 K (vibrations below 60 cm^-1 counted as 60): 453.3 J/(mol K)
Rotational constants (GHz): 2.051, 0.668, 0.577